# Proton affinities, computed (isolated molecules, 298.15 K, from a machine-learned potential, ±0.5 kcal/mol)

## CCC(C)(CC(N)=O)c1ccnn1CNc1cccc(O)c1

{"ion_formed": "CCC(C)(CC(N)=O)c1ccnn1C[NH2+]c1cccc(O)c1", "atom": "N", "proton_affinity_kcal_per_mol": 237.5}
{"ion_formed": "CCC(C)(CC(N)=O)c1cc[nH+]n1CNc1cccc(O)c1", "atom": "N", "proton_affinity_kcal_per_mol": 235.9}
{"ion_formed": "CCC(C)(CC(N)=[OH+])c1ccnn1CNc1cccc(O)c1", "atom": "O", "proton_affinity_kcal_per_mol": 222.0}

## O=C(Cc1ccc(Cl)cc1)Oc1ccccc1

{"ion_formed": "[OH+]=C(Cc1ccc(Cl)cc1)Oc1ccccc1", "atom": "O", "proton_affinity_kcal_per_mol": 202.9}

## C=CCCCCCSC

{"ion_formed": "C=CCCCCC[SH+]C", "atom": "S", "proton_affinity_kcal_per_mol": 204.3}

## CC(=O)OCCCCCF

{"ion_formed": "CC(=[OH+])OCCCCCF", "atom": "O", "proton_affinity_kcal_per_mol": 204.1}
{"ion_formed": "CC(=O)[OH+]CCCCCF", "atom": "O", "proton_affinity_kcal_per_mol": 190.1}

## c1ncc2c(n1)CC1CCOC1CC2

{"ion_formed": "c1nc2c(c[nH+]1)CCC1OCCC1C2", "atom": "N", "proton_affinity_kcal_per_mol": 222.3}
{"ion_formed": "c1ncc2c([nH+]1)CC1CCOC1CC2", "atom": "N", "proton_affinity_kcal_per_mol": 222.2}
{"ion_formed": "c1ncc2c(n1)CC1CC[OH+]C1CC2", "atom": "O", "proton_affinity_kcal_per_mol": 198.0}

## Sc1nc(Cl)co1

{"ion_formed": "Sc1[nH+]c(Cl)co1", "atom": "N", "proton_affinity_kcal_per_mol": 206.9}
{"ion_formed": "[SH2+]c1nc(Cl)co1", "atom": "S", "proton_affinity_kcal_per_mol": 168.5}

## CCC(N)(C#N)c1ccc(C)cc1

{"ion_formed": "CCC([NH3+])(C#N)c1ccc(C)cc1", "atom": "N", "proton_affinity_kcal_per_mol": 211.5}
{"ion_formed": "CCC(N)(C#[NH+])c1ccc(C)cc1", "atom": "N", "proton_affinity_kcal_per_mol": 195.7}

## Cc1csc(N)n1

{"ion_formed": "Cc1csc(N)[nH+]1", "atom": "N", "proton_affinity_kcal_per_mol": 225.5}
{"ion_formed": "Cc1csc([NH3+])n1", "atom": "N", "proton_affinity_kcal_per_mol": 201.5}

## OCN1CCN(F)CC1

{"ion_formed": "OC[NH+]1CCN(F)CC1", "atom": "N", "proton_affinity_kcal_per_mol": 219.6}
{"ion_formed": "OCN1CC[NH+](F)CC1", "atom": "N", "proton_affinity_kcal_per_mol": 212.1}

## CSCC(=O)c1cccc(C2CC2)c1

{"ion_formed": "C[SH+]CC(=O)c1cccc(C2CC2)c1", "atom": "S", "proton_affinity_kcal_per_mol": 208.0}
{"ion_formed": "CSCC(=[OH+])c1cccc(C2CC2)c1", "atom": "O", "proton_affinity_kcal_per_mol": 207.9}